# Calculated bonds broken and formed (gas phase, 298.15 K, bond dissociation enthalpies in kJ/mol, from a machine-learned potential, ±2 kJ/mol)

N#CCNC(=O)C(N)Cl + BrBr -> N#CCNC(=O)C(N)(Cl)Br + Br; broken C-H in N#CCNC(=O)C(N)Cl 349.3, Br-Br in BrBr 192.5; formed C-Br in N#CCNC(=O)C(N)(Cl)Br 212.2, H-Br in Br 364.7; ΔH 541.8 - 576.9 = -35.1 kJ/mol